**Calculated reaction energies (gas phase, 298.15 K, ±0.6 kcal/mol)**

reaction                                                                           type                                heat of reaction (kcal/mol)
CN=C(CCCO)S(C)=O -> CN=C(CCC=O)S(C)=O + hydrogen, [H][H]                           loss of hydrogen from the alcohol   21.0
CN=C(CCCO)S(C)=O -> C=CCC(=NC)S(C)=O + water, O                                    loss of water                       13.6
CN=C(CCCO)S(C)=O + chlorine, ClCl -> CN=C(CCC(O)Cl)S(C)=O + hydrogen chloride, Cl  chlorination of a saturated carbon  -35.5
CN=C(CCCO)S(C)=O + chlorine, ClCl -> CN=C(CCCO)S(=O)CCl + hydrogen chloride, Cl    chlorination of a saturated carbon  -23.8
CN=C(CCCO)S(C)=O + methane, C -> CCCC(=NC)S(C)=O + methanol, CO                    exchange of groups with methane     10.0
CN=C(CCCO)S(C)=O + methane, C -> 1-butanol, CCCCO + CN=CS(C)=O                     exchange of groups with methane     12.7
CN=C(CCCO)S(C)=O + hydrogen, [H][H] -> CNC(CCCO)S(C)=O                             hydrogenation of the C=N bond       -18.3